## Calculated geometry and vibrations (gas phase, Å, at the energy minimum)

### Fc1ccc(/C=C/C=C/S)cc1, C10H9FS

Frequencies (harmonic, cm-1): 24, 59, 64, 121, 183, 211, 250, 259, 294, 371, 396, 422, 424, 480, 522, 574, 646, 720, 772, 791, 817, 824, 842, 874, 880, 934, 956, 964, 973, 999, 1032, 1114, 1169, 1179, 1228, 1242, 1271, 1309, 1314, 1324, 1334, 1359, 1446, 1550, 1624, 1639, 1656, 1678, 2704, 3141, 3146, 3157, 3172, 3181, 3195, 3216, 3216
Zero-point energy: 414 kJ/mol
Entropy at 298.15 K (vibrations below 60 cm^-1 counted as 60): 449.5 J/(mol K)
Rotational constants (GHz): 4.384, 0.216, 0.206

21
Fc1ccc(/C=C/C=C/S)cc1
F -4.3426 -1.7539 -1.8448
C -3.2346 -1.1667 -1.3639
C -3.2587 0.1853 -1.0840
C -2.1032 0.7772 -0.5880
C -0.9373 0.0371 -0.3674
C 0.2415 0.7174 0.1672
C 1.3999 0.1426 0.5402
C 2.5202 0.8886 1.0651
C 3.6716 0.3047 1.4364
S 5.0905 1.0838 2.0893
C -0.9581 -1.3302 -0.6728
C -2.1007 -1.9380 -1.1691
H -4.1610 0.7535 -1.2528
H -2.1060 1.8357 -0.3640
H 0.1494 1.7935 0.2758
H 1.5277 -0.9313 0.4613
H 2.4059 1.9636 1.1561
H 3.7959 -0.7675 1.3454
H 4.5934 2.3256 2.1096
H -0.0711 -1.9307 -0.5303
H -2.1226 -2.9905 -1.4093

### Fc1ccc(/C=C/C=C\S)cc1, C10H9FS

Frequencies (harmonic, cm-1): 17, 57, 67, 108, 130, 167, 206, 287, 356, 362, 418, 429, 460, 531, 549, 595, 647, 703, 733, 758, 796, 824, 838, 870, 878, 933, 956, 974, 980, 993, 1032, 1108, 1118, 1179, 1211, 1242, 1271, 1295, 1324, 1329, 1346, 1388, 1447, 1550, 1617, 1638, 1656, 1679, 2727, 3141, 3157, 3169, 3183, 3197, 3210, 3217, 3217
Zero-point energy: 414 kJ/mol
Entropy at 298.15 K (vibrations below 60 cm^-1 counted as 60): 453.4 J/(mol K)
Rotational constants (GHz): 2.501, 0.272, 0.246

21
Fc1ccc(/C=C/C=C\S)cc1
F -0.2100 4.3148 2.4575
C -0.0643 3.0852 1.9383
C -0.6733 2.7954 0.7283
C -0.5246 1.5254 0.1942
C 0.2262 0.5446 0.8558
C 0.4084 -0.8074 0.3313
C -0.0046 -1.2674 -0.8646
C 0.2007 -2.6304 -1.2950
C -0.1530 -3.1210 -2.4957
S -0.8720 -2.1423 -3.7631
C 0.8184 0.8810 2.0770
C 0.6808 2.1492 2.6278
H -1.2537 3.5554 0.2269
H -1.0075 1.2970 -0.7450
H 0.9370 -1.4936 0.9856
H -0.5221 -0.6046 -1.5491
H 0.6750 -3.3088 -0.5965
H 0.0286 -4.1562 -2.7412
H -1.2256 -3.1637 -4.5462
H 1.3985 0.1350 2.6037
H 1.1370 2.4124 3.5702

### Fc1ccc(/C=C\C=C/S)cc1, C10H9FS

Frequencies (harmonic, cm-1): 33, 44, 98, 126, 160, 176, 224, 307, 365, 409, 419, 425, 494, 537, 554, 638, 690, 710, 738, 749, 779, 800, 833, 850, 870, 952, 964, 976, 985, 998, 1034, 1068, 1114, 1178, 1197, 1225, 1265, 1271, 1318, 1332, 1359, 1434, 1456, 1548, 1606, 1634, 1656, 1675, 2724, 3145, 3165, 3178, 3184, 3199, 3208, 3216, 3217
Zero-point energy: 416 kJ/mol
Entropy at 298.15 K (vibrations below 60 cm^-1 counted as 60): 443.3 J/(mol K)
Rotational constants (GHz): 2.714, 0.288, 0.267

21
Fc1ccc(/C=C\C=C/S)cc1
F -4.1854 -1.1777 -1.5913
C -3.0460 -1.0054 -0.9015
C -1.8544 -0.8999 -1.5943
C -0.6790 -0.7226 -0.8747
C -0.6908 -0.6463 0.5223
C 0.5320 -0.4711 1.3163
C 1.6071 0.2795 1.0053
C 1.7391 1.1690 -0.1306
C 2.8936 1.7447 -0.5087
S 4.4384 1.3780 0.2379
C -1.9166 -0.7875 1.1824
C -3.1015 -0.9585 0.4798
H -1.8522 -0.9711 -2.6717
H 0.2621 -0.6769 -1.4034
H 0.5496 -0.9976 2.2633
H 2.4416 0.2627 1.6978
H 0.8501 1.4197 -0.6937
H 2.9190 2.4346 -1.3388
H 5.0858 2.4422 -0.2424
H -1.9407 -0.7560 2.2635
H -4.0516 -1.0600 0.9824

### Fc1ccc(/C=C\C=C\S)cc1, C10H9FS

Frequencies (harmonic, cm-1): 34, 55, 105, 148, 157, 209, 261, 281, 327, 388, 413, 425, 449, 482, 540, 631, 658, 715, 751, 776, 824, 831, 835, 849, 872, 952, 961, 964, 983, 1000, 1034, 1104, 1114, 1177, 1214, 1243, 1265, 1285, 1317, 1318, 1332, 1431, 1448, 1548, 1615, 1635, 1656, 1673, 2703, 3146, 3165, 3168, 3173, 3184, 3196, 3216, 3216
Zero-point energy: 415 kJ/mol
Entropy at 298.15 K (vibrations below 60 cm^-1 counted as 60): 443.3 J/(mol K)
Rotational constants (GHz): 1.645, 0.320, 0.278

21
Fc1ccc(/C=C\C=C\S)cc1
F 4.3097 -0.9680 0.5539
C 3.1286 -0.4398 0.1927
C 2.9994 0.9363 0.1409
C 1.7747 1.4713 -0.2352
C 0.6832 0.6508 -0.5400
C -0.5924 1.2658 -0.9340
C -1.8304 0.8590 -0.5914
C -2.1690 -0.2192 0.3150
C -3.4410 -0.5950 0.5266
S -4.0049 -1.8391 1.6128
C 0.8663 -0.7353 -0.4986
C 2.0865 -1.2892 -0.1291
H 3.8422 1.5643 0.3882
H 1.6576 2.5458 -0.2830
H -0.5124 2.1536 -1.5503
H -2.6684 1.4147 -0.9971
H -1.3701 -0.7090 0.8579
H -4.2526 -0.1126 -0.0047
H -2.8008 -2.2077 2.0650
H 0.0552 -1.3888 -0.7869
H 2.2387 -2.3579 -0.1027

### Fc1ccc(/C=C\C=C/c2ccc(F)cc2)cc1, C16H12F2

Frequencies (harmonic, cm-1): 19, 30, 40, 67, 100, 132, 173, 202, 262, 301, 307, 390, 397, 420, 424, 425, 432, 460, 493, 517, 575, 605, 638, 651, 693, 718, 729, 774, 781, 785, 809, 831, 833, 849, 852, 864, 876, 962, 964, 977, 980, 997, 1012, 1033, 1034, 1059, 1114, 1116, 1177, 1178, 1195, 1219, 1238, 1266, 1268, 1274, 1318, 1320, 1333, 1333, 1396, 1435, 1438, 1477, 1546, 1553, 1620, 1632, 1644, 1656, 1658, 1680, 3149, 3152, 3169, 3174, 3184, 3184, 3199, 3199, 3216, 3217, 3218, 3218
Zero-point energy: 609 kJ/mol
Entropy at 298.15 K (vibrations below 60 cm^-1 counted as 60): 507.3 J/(mol K)
Rotational constants (GHz): 1.637, 0.124, 0.121

30
Fc1ccc(/C=C\C=C/c2ccc(F)cc2)cc1
F 0.5306 0.8847 -6.3113
C 0.7746 0.5701 -5.0290
C 1.7787 -0.3373 -4.7428
C 2.0241 -0.6521 -3.4137
C 1.2700 -0.0870 -2.3788
C 1.5673 -0.4643 -0.9924
C 0.6928 -0.5812 0.0268
C -0.7528 -0.4882 -0.0745
C -1.6128 -0.3576 0.9553
C -1.2821 -0.1417 2.3682
C -2.1151 -0.6871 3.3521
C -1.8438 -0.5216 4.7029
C -0.7312 0.2163 5.0646
F -0.4594 0.3841 6.3689
C 0.1014 0.8004 4.1281
C -0.1830 0.6201 2.7802
C 0.2811 0.8447 -2.7132
C 0.0258 1.1768 -4.0379
H 2.3503 -0.7765 -5.5463
H 2.8082 -1.3570 -3.1715
H 2.6077 -0.6872 -0.7856
H 1.0950 -0.8389 0.9989
H -1.1770 -0.6067 -1.0640
H -2.6711 -0.4349 0.7340
H -2.9829 -1.2591 3.0522
H -2.4763 -0.9478 5.4671
H 0.9440 1.3914 4.4541
H 0.4408 1.1003 2.0404
H -0.2753 1.3367 -1.9287
H -0.7297 1.9007 -4.3039

### N#C/C=C\C=C/B(O)O, C5H6BNO2

Frequencies (harmonic, cm-1): 36, 51, 103, 155, 241, 284, 320, 340, 445, 506, 520, 593, 594, 666, 741, 772, 780, 828, 925, 1005, 1015, 1039, 1043, 1087, 1216, 1282, 1321, 1393, 1436, 1476, 1608, 1669, 2268, 3120, 3152, 3207, 3225, 3849, 3895
Zero-point energy: 288 kJ/mol
Entropy at 298.15 K (vibrations below 60 cm^-1 counted as 60): 399.4 J/(mol K)
Rotational constants (GHz): 5.347, 0.655, 0.584

15
N#C/C=C\C=C/B(O)O
N 3.8254 -1.7947 -0.1971
C 3.2148 -0.8105 -0.1547
C 2.4715 0.4087 -0.0977
C 1.1261 0.4371 -0.0365
C 0.3061 -0.7589 -0.0278
C -1.0419 -0.7775 0.0258
B -2.0280 0.4315 0.0988
O -1.5799 1.7169 0.1513
O -3.3811 0.2407 0.1168
H 3.0486 1.3211 -0.1047
H 0.6305 1.3954 0.0072
H 0.8451 -1.6996 -0.0715
H -1.4863 -1.7693 0.0183
H -2.3101 2.3384 0.1969
H -3.6408 -0.6792 0.0749